Calculated dissociation curves (gas phase, molecules kept rigid in the shapes that they have in contact, zero with the same shapes far apart, from a machine-learned potential, ±0.004 eV):

C[C@@H](O)[C@@H](C)O and benzonitrile, N#Cc1ccccc1, H···N

distance (Å)	interaction energy (eV)
1.61	-0.127
1.81	-0.267
2.01	-0.299
2.21	-0.283
2.41	-0.251
2.71	-0.200
3.01	-0.156
3.51	-0.104
4.01	-0.072
5.01	-0.038
6.01	-0.023
8.01	-0.012

ethylene, C=C and glyoxal, O=CC=O, C···C

distance (Å)	interaction energy (eV)
2.87	-0.057
3.07	-0.098
3.27	-0.108
3.47	-0.102
3.67	-0.090
3.97	-0.069
4.27	-0.052
4.77	-0.032
5.27	-0.019
6.27	-0.008
7.27	-0.004
9.27	-0.001

bromide, [Br-] and dimethyl sulfide, CSC, Br···H

distance (Å)	interaction energy (eV)
2.37	-0.331
2.57	-0.397
2.77	-0.414
2.97	-0.403
3.17	-0.379
3.47	-0.333
3.77	-0.286
4.27	-0.219
4.77	-0.170
5.77	-0.107
6.77	-0.071
8.77	-0.041

methoxide, C[O-] and butane, CCCC, O···H

distance (Å)	interaction energy (eV)
1.70	-0.327
1.90	-0.448
2.10	-0.476
2.30	-0.458
2.50	-0.420
2.80	-0.351
3.10	-0.283
3.60	-0.191
4.10	-0.127
5.10	-0.059
6.10	-0.030
8.10	-0.010